Reaction enthalpies from bond strengths (calculated, isolated molecules, 298.15 K, bond dissociation enthalpies in kJ/mol, ±2 kJ/mol)

COC(=O)C=CC(=O)CBr + OO (hydrogen peroxide) -> COC(=O)C=CO + O=C(O)CBr; broken C-C in COC(=O)C=CC(=O)CBr 398.2, O-O in OO (hydrogen peroxide) 209.5; formed C-O in COC(=O)C=CO 501.1, C-O in O=C(O)CBr 444.7; ΔH 607.7 - 945.8 = -338.1 kJ/mol

C=CCNC=CCN + [H][H] (hydrogen) -> NC=CCN + C=CC (propene); broken N-C in C=CCNC=CCN 235.0, H-H in [H][H] (hydrogen) 435.4; formed N-H in NC=CCN 371.2, C-H in C=CC (propene) 365.6; ΔH 670.4 - 736.8 = -66.4 kJ/mol